Bond lengths and angles, calculated (isolated molecules, atoms numbered as in the SMILES, hydrogens last)

**Cc1ccc(/C=C\c2cccc([S@](C)=O)c2)cc1**

| bond | length (Å) |
| --- | --- |
| C1-C2 | 1.502 |
| C2:C3 | 1.393 |
| C3:C4 | 1.391 |
| C4:C5 | 1.395 |
| C5-C6 | 1.475 |
| C6=C7 | 1.342 |
| C7-C8 | 1.473 |
| C8:C9 | 1.399 |
| C9:C10 | 1.390 |
| C10:C11 | 1.392 |
| C11:C12 | 1.388 |
| C12-S13 | 1.791 |
| S13-C14 | 1.800 |
| S13=O15 | 1.481 |
| C12:C16 | 1.388 |
| C5:C17 | 1.399 |
| C17:C18 | 1.387 |
| C18:C2 | 1.397 |
| C16:C8 | 1.396 |

| angle | value (degrees) |
| --- | --- |
| C1-C2-C3 | 121.2 |
| C1-C2-C18 | 120.7 |
| C3-C2-C18 | 118.0 |
| C2-C3-C4 | 121.0 |
| C3-C4-C5 | 120.9 |
| C4-C5-C6 | 120.2 |
| C4-C5-C17 | 118.2 |
| C6-C5-C17 | 121.7 |
| C5-C6-C7 | 126.8 |
| C6-C7-C8 | 126.6 |
| C7-C8-C9 | 120.2 |
| C7-C8-C16 | 121.3 |
| C9-C8-C16 | 118.5 |
| C8-C9-C10 | 121.0 |

**Cc1ccc(/C=C/c2ccccc2)cc1**

| bond | length (Å) |
| --- | --- |
| C1-C2 | 1.502 |
| C2:C3 | 1.391 |
| C3:C4 | 1.391 |
| C4:C5 | 1.396 |
| C5-C6 | 1.463 |
| C6=C7 | 1.342 |
| C7-C8 | 1.464 |
| C8:C9 | 1.401 |
| C9:C10 | 1.387 |
| C10:C11 | 1.393 |
| C11:C12 | 1.389 |
| C12:C13 | 1.390 |
| C5:C14 | 1.402 |
| C14:C15 | 1.384 |
| C15:C2 | 1.399 |
| C13:C8 | 1.399 |

| angle | value (degrees) |
| --- | --- |
| C1-C2-C3 | 121.5 |
| C1-C2-C15 | 120.6 |
| C3-C2-C15 | 117.9 |
| C2-C3-C4 | 120.9 |
| C3-C4-C5 | 121.3 |
| C4-C5-C6 | 119.0 |
| C4-C5-C14 | 117.7 |
| C6-C5-C14 | 123.3 |
| C5-C6-C7 | 126.1 |
| C6-C7-C8 | 126.2 |
| C7-C8-C9 | 123.3 |
| C7-C8-C13 | 118.6 |
| C9-C8-C13 | 118.1 |
| C8-C9-C10 | 120.7 |